Reaction enthalpies from bond strengths, computed (isolated molecules, 298.15 K, bond dissociation enthalpies in kJ/mol, machine-learned potential, ±2 kJ/mol):

OC1(F)CCC1 + C → CF + OC1CCC1: ΔH 80 kJ/mol
  broken: F-C in OC1(F)CCC1 504, C-H in C 438
  formed: F-C in CF 461, C-H in OC1CCC1 401

CN=C(CC1CC1)OC + CCl → COC + CN=C(Cl)CC1CC1: ΔH 33 kJ/mol
  broken: O-C in CN=C(CC1CC1)OC 399, C-Cl in CCl 350
  formed: O-C in COC 349, C-Cl in CN=C(Cl)CC1CC1 367